Conformers (calculated, gas phase, atoms numbered as in the SMILES, hydrogens last, ±0.4 kJ/mol)

N[C@H]1CC[C@H](O)C[C@@H]1S[C@@H]1CCCC1(C(=O)O)C(=O)O:

{"conformer": "1", "shape": "H21-N1-C2-C3 -174°; C4-C5-O6-H29 60°; C7-C8-S9-C10 87°; C8-S9-C10-C11 -156°; C13-C14-C15-O16 130°; N1 on C2 equatorial; O6 on C5 equatorial; S9 on C8 equatorial; hydrogen bond O20-H···O16 1.66 Å", "relative_energy_kj_per_mol": 0.00}
{"conformer": "2", "shape": "H21-N1-C2-C3 177°; C4-C5-O6-H29 -83°; C7-C8-S9-C10 70°; C8-S9-C10-C11 -169°; C13-C14-C15-O16 145°; N1 on C2 axial; O6 on C5 axial; S9 on C8 axial", "relative_energy_kj_per_mol": 12.96}
{"conformer": "3", "shape": "H21-N1-C2-C3 -177°; C4-C5-O6-H29 -62°; C7-C8-S9-C10 134°; C8-S9-C10-C11 -78°; C13-C14-C15-O16 -12°; N1 on C2 equatorial; O6 on C5 equatorial; S9 on C8 equatorial", "relative_energy_kj_per_mol": 17.13}
{"conformer": "4", "shape": "H21-N1-C2-C3 175°; C4-C5-O6-H29 -64°; C7-C8-S9-C10 164°; C8-S9-C10-C11 -107°; C13-C14-C15-O16 -7°; N1 on C2 axial; O6 on C5 axial; S9 on C8 axial", "relative_energy_kj_per_mol": 19.24}
{"conformer": "5", "shape": "H21-N1-C2-C3 -59°; C4-C5-O6-H29 -180°; C7-C8-S9-C10 71°; C8-S9-C10-C11 -107°; C13-C14-C15-O16 -100°; N1 on C2 equatorial; O6 on C5 equatorial; S9 on C8 equatorial", "relative_energy_kj_per_mol": 20.88}

N#C[C@](N)(CC1CCC1)c1ccc(N)cc1:

{"conformer": "1", "shape": "C2-C3-N4-H17 -56°; C2-C3-C5-C6 -62°; C3-C5-C6-C7 -79°; C2-C3-C10-C11 11°; C12-C13-N14-H30 -156°", "relative_energy_kj_per_mol": 0.00}
{"conformer": "2", "shape": "C2-C3-N4-H17 -57°; C2-C3-C5-C6 -64°; C3-C5-C6-C7 179°; C2-C3-C10-C11 -169°; C12-C13-N14-H30 26°", "relative_energy_kj_per_mol": 1.28}
{"conformer": "3", "shape": "C2-C3-N4-H17 60°; C2-C3-C5-C6 58°; C3-C5-C6-C7 78°; C2-C3-C10-C11 24°; C12-C13-N14-H30 -156°", "relative_energy_kj_per_mol": 2.97}
{"conformer": "4", "shape": "C2-C3-N4-H17 60°; C2-C3-C5-C6 -172°; C3-C5-C6-C7 85°; C2-C3-C10-C11 -143°; C12-C13-N14-H30 -27°", "relative_energy_kj_per_mol": 4.40}
{"conformer": "5", "shape": "C2-C3-N4-H17 58°; C2-C3-C5-C6 -177°; C3-C5-C6-C7 179°; C2-C3-C10-C11 -146°; C12-C13-N14-H30 27°", "relative_energy_kj_per_mol": 5.82}